**Computed geometry (gas phase, Å, at the energy minimum)**

**O=C(Cl)C(=O)c1ccco1, C6H3ClO3**

13
C6H3ClO3
O -2.0215 0.5687 -1.6745
C -1.0224 1.1633 -1.9175
Cl -0.9050 2.2994 -3.2433
C 0.3003 1.0388 -1.1273
O 1.2644 1.6868 -1.4535
C 0.2883 0.1149 -0.0030
C -0.6483 -0.7126 0.5576
C -0.0063 -1.3521 1.6512
C 1.2646 -0.8674 1.6718
O 1.4639 0.0212 0.6797
H -1.6598 -0.8362 0.2199
H -0.4273 -2.0714 2.3296
H 2.1092 -1.0532 2.3094

Rotational constants (GHz): 3.231, 0.671, 0.555

**O=C(CB(O)O)OO, C2H5BO5**

13
C2H5BO5
O 0.8808 -1.3684 0.6665
C 0.9109 -0.1921 0.3683
C -0.2606 0.7212 0.2746
B -1.5118 0.0520 -0.4686
O -1.6879 -1.2834 -0.5001
O -2.4685 0.8166 -1.0573
O 2.0594 0.4298 0.0689
O 3.1716 -0.4767 0.1610
H 0.0418 1.6735 -0.1563
H -0.5798 0.9177 1.3029
H -0.9691 -1.7483 -0.0576
H -2.2928 1.7557 -1.0265
H 2.7061 -1.2976 0.4243

Rotational constants (GHz): 4.998, 1.078, 0.936

**C#CCC#CCCc1ccccc1, C13H12**

25
C13H12
C -3.7622 1.0460 0.4620
C -3.0598 1.6171 -0.3321
C -2.2048 2.3160 -1.2968
C -0.7805 2.1184 -1.0161
C 0.3836 1.9262 -0.7698
C 1.7657 1.6328 -0.3975
C 1.8425 0.7367 0.8515
C 1.2345 -0.6193 0.6241
C 2.0135 -1.6697 0.1391
C 1.4512 -2.9153 -0.1174
C 0.0951 -3.1254 0.1074
C -0.6910 -2.0844 0.5896
C -0.1246 -0.8410 0.8468
H -4.3844 0.5455 1.1612
H -2.4420 3.3806 -1.2778
H -2.4341 1.9596 -2.3018
H 2.2683 1.1370 -1.2298
H 2.2974 2.5663 -0.2082
H 2.8918 0.6273 1.1289
H 1.3343 1.2399 1.6743
H 3.0709 -1.5114 -0.0349
H 2.0707 -3.7200 -0.4885
H -0.3447 -4.0929 -0.0890
H -1.7471 -2.2376 0.7632
H -0.7445 -0.0325 1.2113

Rotational constants (GHz): 1.109, 0.551, 0.406